Conformers of O=C(O)[C@H]1CCN[C@H]1CCO (calculated, isolated molecules, atoms numbered as in the SMILES, hydrogens last, from a machine-learned potential, ±0.004 eV):

conformer: shape | ΔE (eV)
1: O1-C2-O3-H12 0°; O1-C2-C4-C5 168°; N7-C8-C9-C10 -58°; C8-C9-C10-O11 70°; C9-C10-O11-H24 -50°; hydrogen bond O11-H···N7 1.97 Å | 0.000
2: O1-C2-O3-H12 -1°; O1-C2-C4-C5 -156°; N7-C8-C9-C10 -59°; C8-C9-C10-O11 71°; C9-C10-O11-H24 -49°; hydrogen bond O11-H···N7 1.97 Å | 0.010
3: O1-C2-O3-H12 0°; O1-C2-C4-C5 -40°; N7-C8-C9-C10 -68°; C8-C9-C10-O11 -66°; C9-C10-O11-H24 169° | 0.020
4: O1-C2-O3-H12 0°; O1-C2-C4-C5 -39°; N7-C8-C9-C10 -71°; C8-C9-C10-O11 -65°; C9-C10-O11-H24 -69° | 0.045
5: O1-C2-O3-H12 -1°; O1-C2-C4-C5 -12°; N7-C8-C9-C10 51°; C8-C9-C10-O11 -71°; C9-C10-O11-H24 44°; hydrogen bond O11-H···N7 1.96 Å | 0.045